## Geometry of N#C[C@@H]1CN[C@H](O)C[C@H]1Sc1nnno1, C7H9N5O2S (calculated, isolated molecules, Å, at the energy minimum)

Rotational constants (GHz): 0.970, 0.326, 0.300

24
C7H9N5O2S
H 1.40 -0.78 1.07
C 0.48 0.42 -0.43
O -0.88 -1.02 -3.86
C 1.50 1.96 1.18
H 0.13 2.55 -0.25
H -1.50 0.31 2.85
H -1.62 -1.04 0.84
N -0.75 0.37 2.17
C -0.17 -0.69 -2.79
O -0.61 -1.94 2.30
C -0.93 1.55 1.34
N 0.01 -1.91 -4.58
N 1.01 -1.25 -2.75
H -1.83 1.50 0.71
C 0.28 1.70 0.41
H 0.53 -1.72 -0.14
H 0.16 -1.79 2.86
N 1.05 -2.00 -3.91
C 0.49 -0.81 0.47
N 2.47 2.16 1.78
H -1.02 2.43 1.97
H 1.40 0.49 -1.00
C -0.70 -0.87 1.41
S -0.88 0.39 -1.65